**Bond strengths, calculated (gas phase, 298.15 K, ±0.5 kcal/mol)**

C#CC(=C)COC=CCCl

| bond | radicals formed | bond dissociation enthalpy (kcal/mol) |
| --- | --- | --- |
| C-C | [C]#C + C=[C]COC=CCCl | 136.6 |
| C-H | [C]#CC(=C)COC=CCCl + [H] (hydrogen atom) | 131.1 |
| C-H | [CH]=C(C#C)COC=CCCl + [H] (hydrogen atom) | 113.5 |
| C-H | C#CC(=C)COC=[C]CCl + [H] (hydrogen atom) | 111.8 |
| C-H | C#CC(=C)CO[C]=CCCl + [H] (hydrogen atom) | 109.3 |
| C-O | C#CC(=C)C[O] + [CH]=CCCl | 100.9 |
| C-C | [CH]=COCC(=C)C#C + [CH2]Cl | 100.5 |
| C-C | C#C[C]=C + [CH2]OC=CCCl | 89.9 |
| C-H | C#CC(=C)COC=C[CH]Cl + [H] (hydrogen atom) | 85.1 |
| C-H | C#CC(=C)[CH]OC=CCCl + [H] (hydrogen atom) | 84.4 |
| C-Cl | C#CC(=C)COC=C[CH2] + [Cl] (chlorine atom) | 68.8 |
| C-O | C#CC([CH2])=C + [O]C=CCCl | 50.7 |

C=CCCc1cccc(CO)c1

| bond | radicals formed | bond dissociation enthalpy (kcal/mol) |
| --- | --- | --- |
| C-H | C=CCCc1[c]c(CO)ccc1 + [H] (hydrogen atom) | 113.2 |
| C-H | C=CCCc1cc[c]c(CO)c1 + [H] (hydrogen atom) | 112.9 |
| C-H | C=CCCc1[c]ccc(CO)c1 + [H] (hydrogen atom) | 112.7 |
| C-H | C=CCCc1c[c]cc(CO)c1 + [H] (hydrogen atom) | 112.5 |
| C-H | [CH]=CCCc1cccc(CO)c1 + [H] (hydrogen atom) | 111.2 |
| C-H | C=[C]CCc1cccc(CO)c1 + [H] (hydrogen atom) | 107.8 |
| O-H | C=CCCc1cccc(C[O])c1 + [H] (hydrogen atom) | 105.3 |
| C-C | [CH2]CC=C + OCc1c[c]ccc1 | 103.0 |
| C-C | [CH]=C (vinyl radical) + [CH2]Cc1cccc(CO)c1 | 100.8 |
| C-C | C=CCCc1c[c]ccc1 + [CH2]O | 99.1 |
| C-H | C=CC[CH]c1cccc(CO)c1 + [H] (hydrogen atom) | 88.2 |
| C-H | C=C[CH]Cc1cccc(CO)c1 + [H] (hydrogen atom) | 85.8 |
| C-H | C=CCCc1cccc([CH]O)c1 + [H] (hydrogen atom) | 83.4 |
| C-O | [CH2]c1cccc(CCC=C)c1 + [OH] (hydroxyl radical) | 81.6 |
| C-C | [CH2]C=C (allyl radical) + [CH2]c1cccc(CO)c1 | 63.0 |

NCNC(=O)OCC=O

| bond | radicals formed | bond dissociation enthalpy (kcal/mol) |
| --- | --- | --- |
| N-H | NC[N]C(=O)OCC=O + [H] (hydrogen atom) | 109.9 |
| C-N | [NH]CN + O=[C]OCC=O | 104.6 |
| N-H | [NH]CNC(=O)OCC=O + [H] (hydrogen atom) | 103.0 |
| C-O | NCN[C]=O + [O]CC=O | 100.1 |
| C-H | N[CH]NC(=O)OCC=O + [H] (hydrogen atom) | 94.8 |
| C-N | [CH2]N + [NH]C(=O)OCC=O | 93.8 |
| C-H | NCNC(=O)OC[C]=O + [H] (hydrogen atom) | 89.9 |
| C-H | NCNC(=O)O[CH]C=O + [H] (hydrogen atom) | 89.4 |
| C-N | [NH2] (amino radical) + [CH2]NC(=O)OCC=O | 84.3 |
| C-C | [CH2]OC(=O)NCN + [CH]=O (formyl radical) | 81.3 |
| C-O | NCNC([O])=O + [CH2]C=O | 81.1 |